Vibrations of N#C/C=C/CC(N)=O, C5H6N2O (computed, isolated molecules, harmonic):

Vibrational wavenumbers, cm⁻¹: 28, 79, 107, 143, 169, 260, 349, 421, 474, 512, 567, 615, 689, 802, 866, 941, 1000, 1026, 1078, 1129, 1206, 1271, 1317, 1327, 1422, 1461, 1630, 1695, 1776, 2279, 3035, 3097, 3185, 3199, 3610, 3754
Zero-point energy: 66.5 kcal/mol
Entropy at 298.15 K (vibrations below 60 cm^-1 counted as 60): 389.0 J/(mol K)
Rotational constants (GHz): 6.677, 0.812, 0.761